Effects of one substituent (computed, isolated molecules, 298.15 K, ±0.02 eV)

Bond dissociation enthalpy:

| substituent | molecule | product | bond dissociation enthalpy (eV) |
| --- | --- | --- | --- |
| H | CCCCP(=O)(OC)OC | [CH2]CC + [CH2]P(=O)(OC)OC | 3.897 |
| vinyl | C=CCCCCP(=O)(OC)OC | [CH2]CCC=C + [CH2]P(=O)(OC)OC | 3.898 |
| methoxy | COCCCCP(=O)(OC)OC | [CH2]CCOC + [CH2]P(=O)(OC)OC | 3.928 |
| cyano | COP(=O)(CCCCC#N)OC | [CH2]P(=O)(OC)OC + [CH2]CCC#N | 3.969 |
| nitro | COP(=O)(CCCC[N+](=O)[O-])OC | [CH2]P(=O)(OC)OC + [CH2]CC[N+](=O)[O-] | 3.993 |

| substituent | molecule | product | bond dissociation enthalpy (eV) |
| --- | --- | --- | --- |
| trimethylsilyl | CP(C)C(CO)C[Si](C)(C)C | CP(C)[CH]C[Si](C)(C)C + [CH2]O | 3.397 |
| silyl | CP(C)C(CO)C[SiH3] | CP(C)[CH]C[SiH3] + [CH2]O | 3.423 |
| difluoromethyl | CP(C)C(CO)CC(F)F | CP(C)[CH]CC(F)F + [CH2]O | 3.441 |
| 2-thienyl | CP(C)C(CO)Cc1cccs1 | CP(C)[CH]Cc1cccs1 + [CH2]O | 3.503 |
| 4-methylphenyl | Cc1ccc(CC(CO)P(C)C)cc1 | Cc1ccc(C[CH]P(C)C)cc1 + [CH2]O | 3.548 |

Deprotonation enthalpy:

| substituent | molecule | product | deprotonation enthalpy (eV) |
| --- | --- | --- | --- |
| nitro | Nc1ccc(NC(=O)N[N+](=O)[O-])cc1 | Nc1ccc(NC(=O)[N-][N+](=O)[O-])cc1 | 14.151 |
| phenoxy | Nc1ccc(NC(=O)NOc2ccccc2)cc1 | Nc1ccc(NC(=O)[N-]Oc2ccccc2)cc1 | 14.807 |
| benzyl | Nc1ccc(NC(=O)NCc2ccccc2)cc1 | Nc1ccc(NC(=O)[N-]Cc2ccccc2)cc1 | 15.158 |
| methoxy | CONC(=O)Nc1ccc(N)cc1 | CO[N-]C(=O)Nc1ccc(N)cc1 | 15.175 |
| ethyl | CCNC(=O)Nc1ccc(N)cc1 | CC[N-]C(=O)Nc1ccc(N)cc1 | 15.382 |